# Heats of reaction, computed (gas phase, 298.15 K, from a machine-learned potential, ±0.7 kcal/mol)

| reaction | type | ΔH (kcal/mol) | Gibbs energy of reaction (kcal/mol) |
| --- | --- | --- | --- |
| O=C(O)c1ncc(S)cn1 + methylamine (CN) = CNC(=O)c1ncc(S)cn1 + water (O) | condensation of the acid with methylamine | -9.9 | -9.8 |
| O=C(O)c1ncc(S)cn1 + chlorine (ClCl) = O=C(O)c1ncc(S)c(Cl)n1 + hydrogen chloride (Cl) | chlorination of the aromatic ring | -30.3 | -29.6 |
| O=C(O)c1ncc([N+](=O)[O-])cn1 + methanol (CO) = COC(=O)c1ncc([N+](=O)[O-])cn1 + water (O) | esterification with methanol | -4.2 | -3.2 |
| O=C(O)c1ncc([N+](=O)[O-])cn1 + nitric acid (O[N+](=O)[O-]) = O=C(O)c1ncc([N+](=O)[O-])c([N+](=O)[O-])n1 + water (O) | nitration of the aromatic ring with nitric acid | -16.1 | -14.7 |
| O=Cc1cnc(Br)nc1 + hydrogen cyanide (C#N) = N#CC(O)c1cnc(Br)nc1 | addition of hydrogen cyanide to the carbonyl group | -8.3 | 2.6 |
| O=Cc1cnc(Br)nc1 + hydroxylamine (NO) = ON=Cc1cnc(Br)nc1 + water (O) | oxime formation | -14.1 | -12.8 |
| O=Cc1cnc(C(F)(F)F)nc1 + chlorine (ClCl) = O=Cc1cnc(C(F)(F)F)nc1Cl + hydrogen chloride (Cl) | chlorination of the aromatic ring | -28.7 | -28.2 |
| O=Cc1cnc(C(F)(F)F)nc1 + hydrogen peroxide (OO) = O=C(O)c1cnc(C(F)(F)F)nc1 + water (O) | oxidation of the C(=O)-H group with hydrogen peroxide | -88.0 | -86.6 |